Calculated conformers of O=C1N[C@H](CCO)[C@H]1c1ccncc1 (gas phase, atoms numbered as in the SMILES, hydrogens last, ±0.004 eV)

conformer: shape | ΔE (eV)
1: N3-C4-C5-C6 74°; C4-C5-C6-O7 -59°; C5-C6-O7-H21 -176°; C4-C8-C9-C10 -133° | 0.000
2: N3-C4-C5-C6 75°; C4-C5-C6-O7 -58°; C5-C6-O7-H21 -178°; C4-C8-C9-C10 107° | 0.005
3: N3-C4-C5-C6 -171°; C4-C5-C6-O7 -62°; C5-C6-O7-H21 -175°; C4-C8-C9-C10 149° | 0.007
4: N3-C4-C5-C6 -178°; C4-C5-C6-O7 65°; C5-C6-O7-H21 174°; C4-C8-C9-C10 132° | 0.037
5: N3-C4-C5-C6 68°; C4-C5-C6-O7 60°; C5-C6-O7-H21 175°; C4-C8-C9-C10 143° | 0.038